Deprotonation enthalpies, calculated (gas phase, 298.15 K, ±0.6 kcal/mol):

CCc1cc(OC(C)=O)cc(C(=O)O)n1:

ion formed,atom,deprotonation enthalpy (kcal/mol)
CCc1cc(OC(C)=O)cc(C(=O)[O-])n1,O,343.0
[CH2-]C(=O)Oc1cc(CC)nc(C(=O)O)c1,C,347.6

C#CC(O)=CC(=O)CS(C)=O:

ion formed,atom,deprotonation enthalpy (kcal/mol)
C#CC([O-])=CC(=O)CS(C)=O,O,330.4
C#CC(O)=CC(=O)[CH-]S(C)=O,C,334.6
[C-]#CC(O)=CC(=O)CS(C)=O,C,350.3